# Torsional profiles of CC#CCCCF (calculated, isolated molecules, the rest relaxed at each angle, atoms numbered as in the SMILES, hydrogens last, machine-learned potential, ±0.004 eV)

C3-C4-C5-C6 angle (degrees): energy (eV)
-120: 0.145
-60: 0.000
0: 0.221
60: 0.000
120: 0.145
180: 0.022